## Calculated conformers (isolated molecules, atoms numbered as in the SMILES, hydrogens last, ±0.4 kJ/mol)

### C/N=N/Cc1ccccc1

conformer  shape                                 ΔE (kJ/mol)
1          N2-N3-C4-C5 110°; N3-C4-C5-C6 97°     0.0
2          N2-N3-C4-C5 110°; N3-C4-C5-C6 106°    0.1
3          N2-N3-C4-C5 115°; N3-C4-C5-C6 78°     0.2
4          N2-N3-C4-C5 -177°; N3-C4-C5-C6 -127°  7.7
5          N2-N3-C4-C5 -179°; N3-C4-C5-C6 -4°    15.4

### C#CCC[N+](C)(C)[O-]

conformer  shape                                ΔE (kJ/mol)
1          C2-C3-C4-N5 -90°; C3-C4-N5-C6 -175°  0.0
2          C2-C3-C4-N5 -173°; C3-C4-N5-C6 -69°  0.9
3          C2-C3-C4-N5 180°; C3-C4-N5-C6 62°    10.0
4          C2-C3-C4-N5 73°; C3-C4-N5-C6 -68°    10.5

### C=C(C)CC[N+](C)(C)[O-]

conformer  shape                                                  ΔE (kJ/mol)
1          C1-C2-C4-C5 104°; C2-C4-C5-N6 160°; C4-C5-N6-C7 63°    0.0
2          C1-C2-C4-C5 4°; C2-C4-C5-N6 170°; C4-C5-N6-C7 -175°    1.4
3          C1-C2-C4-C5 129°; C2-C4-C5-N6 -81°; C4-C5-N6-C7 -169°  4.3
4          C1-C2-C4-C5 13°; C2-C4-C5-N6 96°; C4-C5-N6-C7 -64°     4.9

### CC#CCC[N+](C)(C)[O-]

conformer  shape                                ΔE (kJ/mol)
1          C3-C4-C5-N6 89°; C4-C5-N6-C7 175°    0.0
2          C3-C4-C5-N6 -173°; C4-C5-N6-C7 -69°  0.9
3          C3-C4-C5-N6 180°; C4-C5-N6-C7 61°    8.4
4          C3-C4-C5-N6 77°; C4-C5-N6-C7 61°     9.1